Vibrations (calculated, isolated molecules, harmonic):

CC(C)(C)[C@H]1N[C@](C)(CN)CCS1, C10H22N2S:

Frequencies (harmonic, cm-1): 52, 70, 87, 160, 166, 198, 218, 237, 248, 257, 264, 278, 289, 300, 311, 323, 336, 385, 407, 424, 426, 467, 526, 529, 580, 699, 702, 748, 790, 821, 865, 886, 908, 919, 948, 954, 961, 964, 967, 1000, 1042, 1047, 1056, 1087, 1115, 1139, 1157, 1199, 1208, 1217, 1238, 1269, 1288, 1294, 1308, 1332, 1350, 1380, 1386, 1397, 1402, 1406, 1413, 1431, 1472, 1480, 1483, 1485, 1490, 1495, 1502, 1506, 1511, 1512, 1523, 1528, 1673, 3015, 3027, 3028, 3031, 3032, 3040, 3051, 3053, 3067, 3089, 3098, 3101, 3103, 3104, 3109, 3113, 3120, 3125, 3127, 3495, 3510, 3582
Zero-point energy: 834 kJ/mol
Entropy at 298.15 K (vibrations below 60 cm^-1 counted as 60): 501.1 J/(mol K)
Rotational constants (GHz): 0.937, 0.577, 0.452

CC(C)(C)[C@H]1N[C@@](C)(CN)CCS1, C10H22N2S:

Frequencies (harmonic, cm-1): 50, 72, 106, 129, 167, 207, 211, 225, 254, 260, 264, 272, 295, 311, 315, 329, 346, 382, 407, 433, 445, 465, 486, 530, 598, 700, 714, 752, 791, 841, 873, 890, 902, 913, 946, 954, 960, 966, 978, 1000, 1029, 1047, 1055, 1098, 1126, 1135, 1172, 1184, 1204, 1209, 1237, 1268, 1287, 1289, 1310, 1333, 1353, 1375, 1379, 1397, 1404, 1405, 1414, 1430, 1470, 1481, 1482, 1485, 1489, 1495, 1501, 1506, 1512, 1515, 1524, 1530, 1670, 3012, 3017, 3028, 3029, 3033, 3040, 3049, 3060, 3065, 3077, 3098, 3102, 3105, 3107, 3113, 3116, 3118, 3129, 3131, 3478, 3500, 3588
Zero-point energy: 835 kJ/mol
Entropy at 298.15 K (vibrations below 60 cm^-1 counted as 60): 500.6 J/(mol K)
Rotational constants (GHz): 0.949, 0.559, 0.423

C[C@]1(CN)CO[C@H]2O[C@H]([Si](C)(C)C)[C@@H](C=O)C[C@H]21, C13H25NO3Si:

Frequencies (harmonic, cm-1): 23, 39, 62, 63, 88, 103, 110, 132, 143, 155, 164, 179, 179, 196, 208, 212, 225, 240, 246, 274, 291, 302, 319, 354, 376, 391, 402, 470, 493, 498, 571, 594, 633, 666, 684, 698, 708, 729, 743, 769, 795, 840, 849, 867, 868, 872, 883, 918, 944, 954, 960, 972, 999, 1004, 1011, 1045, 1063, 1090, 1102, 1117, 1128, 1144, 1181, 1197, 1204, 1222, 1243, 1252, 1277, 1282, 1287, 1289, 1297, 1306, 1321, 1340, 1351, 1364, 1369, 1395, 1399, 1412, 1421, 1433, 1439, 1457, 1462, 1462, 1470, 1474, 1481, 1493, 1506, 1511, 1524, 1535, 1663, 1773, 2891, 2968, 2969, 3013, 3019, 3026, 3027, 3031, 3031, 3052, 3068, 3070, 3080, 3087, 3092, 3103, 3104, 3110, 3110, 3115, 3121, 3121, 3127, 3511, 3594
Zero-point energy: 973 kJ/mol
Entropy at 298.15 K (vibrations below 60 cm^-1 counted as 60): 628.3 J/(mol K)
Rotational constants (GHz): 0.675, 0.239, 0.200

C[C@]1(CN)CO[C@H]2O[C@@H]([Si](C)(C)C)[C@H](C=O)C[C@@H]21, C13H25NO3Si:

Frequencies (harmonic, cm-1): 18, 37, 58, 63, 82, 95, 110, 128, 148, 161, 169, 172, 183, 193, 205, 222, 233, 234, 242, 276, 283, 294, 318, 341, 345, 377, 398, 469, 472, 520, 560, 579, 616, 633, 681, 684, 701, 708, 736, 769, 796, 828, 854, 866, 868, 869, 895, 926, 941, 956, 964, 987, 996, 1014, 1034, 1080, 1086, 1091, 1120, 1129, 1140, 1149, 1174, 1188, 1214, 1220, 1236, 1242, 1271, 1287, 1290, 1296, 1298, 1313, 1318, 1349, 1359, 1370, 1378, 1397, 1410, 1418, 1426, 1436, 1438, 1457, 1462, 1463, 1470, 1473, 1481, 1499, 1505, 1511, 1518, 1528, 1663, 1775, 2893, 2920, 2925, 2963, 3010, 3023, 3025, 3027, 3028, 3030, 3031, 3067, 3068, 3084, 3103, 3104, 3109, 3110, 3110, 3116, 3117, 3123, 3127, 3510, 3592
Zero-point energy: 972 kJ/mol
Entropy at 298.15 K (vibrations below 60 cm^-1 counted as 60): 631.6 J/(mol K)
Rotational constants (GHz): 0.635, 0.239, 0.197